## Calculated enthalpies of isomers (isolated molecules, 298.15 K, machine-learned potential, ±1.3 kJ/mol)

### C14H19NO2

| isomer | relative enthalpy (kJ/mol) |
| --- | --- |
| O=C(N[C@H]1CCC[C@@H](CO)C1)c1ccccc1 | 0 |
| O=C(N[C@H]1CCC[C@H](CO)C1)c1ccccc1 | 5 |

### C18H31N3OS

| isomer | relative enthalpy (kJ/mol) |
| --- | --- |
| C[C@]12CSCC[C@H]1CCN(C(=O)N[C@H]1C[C@H]3CCCC[C@@H]3N1)C2 | 0 |
| C[C@]12CSCC[C@@H]1CCN(C(=O)N[C@H]1C[C@@H]3CCCC[C@@H]3N1)C2 | 5 |
| C[C@]12CSCC[C@@H]1CCN(C(=O)N[C@@H]1C[C@H]3CCCC[C@H]3N1)C2 | 5 |
| C[C@]12CSCC[C@@H]1CCN(C(=O)N[C@H]1C[C@@H]3CCCC[C@H]3N1)C2 | 19 |